**Computed heats of reaction (gas phase, 298.15 K, from a machine-learned potential, ±3 kJ/mol)**

reaction,heat of reaction (kJ/mol),ΔG (kJ/mol)
CC(C)CN(C)C(=O)CC(N)=O + C = CC + CCCN(C)C(=O)CC(N)=O,21.3,13.8
CC(C)CN(C)C(=O)CC(N)=O + ClCl = CC(C)CN(CCl)C(=O)CC(N)=O + Cl,-123.1,-120.6
CC(C)CN(C)C(=O)CC(N)=O + O = CC(C)CN(C)C(=O)CC(=O)O + N,9.8,9.4
CC(C)CN(C)C(=O)CC(N)=O + ClCl = CN(CC(C)(C)Cl)C(=O)CC(N)=O + Cl,-135.7,-131.5
CC(C)CN(C)C(=O)CC(N)=O + O = CNCC(C)C + NC(=O)CC(=O)O,37.6,26.6
CC(C)CN(C)C(=O)CC1CC1 + [H][H] = CC(C)CC(=O)N(C)CC(C)C,-164.1,-131.2
CC(C)CN(C)C(=O)CC1CC1 + C = CCC + CCN(C)C(=O)CC1CC1,18.9,8.5
CC(C)CN(C)C(=O)CC1CC1 + ClCl = CC(C)CN(C)C(=O)CC1(Cl)CC1 + Cl,-128.4,-125.0
CC(C)CN(C)C(=O)CC1CC1 + [H][H] = CCCCC(=O)N(C)CC(C)C,-154.3,-124.3
CC(C)CN(C)C(=O)CC1CC1 + O = CNCC(C)C + O=C(O)CC1CC1,22.7,12.6
CC(C)CN(C)C(=O)CC1CC1 + ClCl = CN(CC(C)(C)Cl)C(=O)CC1CC1 + Cl,-143.4,-139.3
CC(C)CN(C)C(=O)CC1CC1 + C = CC(=O)N(C)CC(C)C + CC1CC1,6.4,-4.7
CC(C)CN(C)C(=O)CCN + C = CCC(=O)N(C)CC(C)C + CN,27.6,16.8
CC(C)CN(C)C(=O)CCN + ClCl = CC(C)CN(C)C(=O)C(Cl)CN + Cl,-113.8,-109.9
CC(C)CN(C)C(=O)CCN + C = CC(=O)N(C)CC(C)C + CCN,19.5,7.7
CC(C)CN(C)C(=O)CCN + ClCl = CC(C)CN(C)C(=O)CC(N)Cl + Cl,-141.8,-139.0
CC(C)CN(C)C(=O)CCN + O = CNCC(C)C + NCCC(=O)O,28.9,19.7